Bond dissociation enthalpy by substituent, calculated (gas phase, 298.15 K, machine-learned potential, ±0.5 kcal/mol):

| substituent | molecule | product | bond dissociation enthalpy (kcal/mol) |
| --- | --- | --- | --- |
| ethynyl | C#CCCCOP(=O)(O)O | C#C[CH]CCOP(=O)(O)O + [H] | 91.0 |
| carboxy | O=C(O)CCCOP(=O)(O)O | O=C(O)[CH]CCOP(=O)(O)O + [H] | 93.7 |
| dimethylamino | CN(C)CCCOP(=O)(O)O | CN(C)[CH]CCOP(=O)(O)O + [H] | 94.8 |
| acetyl | CC(=O)CCCOP(=O)(O)O | CC(=O)[CH]CCOP(=O)(O)O + [H] | 95.7 |
| benzyl | O=P(O)(O)OCCCCc1ccccc1 | O=P(O)(O)OCC[CH]Cc1ccccc1 + [H] | 97.7 |
| fluoro | O=P(O)(O)OCCCF | O=P(O)(O)OCC[CH]F + [H] | 101.0 |
| H | CCCOP(=O)(O)O | [CH2]CCOP(=O)(O)O + [H] | 101.9 |

| substituent | molecule | product | bond dissociation enthalpy (kcal/mol) |
| --- | --- | --- | --- |
| methylthio | CSc1ccc[nH]1 | CSc1cc[c][nH]1 + [H] | 117.2 |
| amino | Nc1ccc[nH]1 | Nc1cc[c][nH]1 + [H] | 119.5 |
| dimethylphosphino | CP(C)c1ccc[nH]1 | CP(C)c1cc[c][nH]1 + [H] | 119.5 |
| isopropenyl | C=C(C)c1ccc[nH]1 | C=C(C)c1cc[c][nH]1 + [H] | 119.6 |
| methoxymethyl | COCc1ccc[nH]1 | COCc1cc[c][nH]1 + [H] | 119.6 |
| vinyl | C=Cc1ccc[nH]1 | C=Cc1cc[c][nH]1 + [H] | 119.6 |
| 4-aminophenyl | Nc1ccc(-c2ccc[nH]2)cc1 | Nc1ccc(-c2cc[c][nH]2)cc1 + [H] | 119.7 |
| phenyl | c1ccc(-c2ccc[nH]2)cc1 | [c]1ccc(-c2ccccc2)[nH]1 + [H] | 119.7 |
| 2-thienyl | c1c[nH]c(-c2cccs2)c1 | [c]1ccc(-c2cccs2)[nH]1 + [H] | 119.8 |
| H | c1cc[nH]c1 | [c]1ccc[nH]1 + [H] | 119.8 |
| 4-fluorophenyl | Fc1ccc(-c2ccc[nH]2)cc1 | Fc1ccc(-c2cc[c][nH]2)cc1 + [H] | 119.8 |
| propargyl | C#CCc1ccc[nH]1 | C#CCc1cc[c][nH]1 + [H] | 119.9 |
| methoxycarbonyl | COC(=O)c1ccc[nH]1 | COC(=O)c1cc[c][nH]1 + [H] | 119.9 |
| phenoxy | c1ccc(Oc2ccc[nH]2)cc1 | [c]1ccc(Oc2ccccc2)[nH]1 + [H] | 119.9 |
| methylsulfinyl | CS(=O)c1ccc[nH]1 | CS(=O)c1cc[c][nH]1 + [H] | 119.9 |
| carbamoyl | NC(=O)c1ccc[nH]1 | NC(=O)c1cc[c][nH]1 + [H] | 119.9 |
| trifluoromethyl | FC(F)(F)c1ccc[nH]1 | FC(F)(F)c1cc[c][nH]1 + [H] | 119.9 |
| difluoromethyl | FC(F)c1ccc[nH]1 | FC(F)c1cc[c][nH]1 + [H] | 120.0 |
| methoxy | COc1ccc[nH]1 | COc1cc[c][nH]1 + [H] | 120.1 |
| nitro | O=[N+]([O-])c1ccc[nH]1 | O=[N+]([O-])c1cc[c][nH]1 + [H] | 120.3 |

| substituent | molecule | product | bond dissociation enthalpy (kcal/mol) |
| --- | --- | --- | --- |
| isopropenyl | C=C(C)COC(=S)CCCO | [CH2]C(=C)C + [O]C(=S)CCCO | 51.4 |
| dihydroxyboryl | OCCCC(=S)OCB(O)O | [O]C(=S)CCCO + [CH2]B(O)O | 60.9 |
| dimethylamino | CN(C)COC(=S)CCCO | [CH2]N(C)C + [O]C(=S)CCCO | 61.1 |
| H | COC(=S)CCCO | [CH3] + [O]C(=S)CCCO | 62.6 |
| cyclobutyl | OCCCC(=S)OCC1CCC1 | [O]C(=S)CCCO + [CH2]C1CCC1 | 64.1 |
| fluoromethyl | OCCCC(=S)OCCF | [O]C(=S)CCCO + [CH2]CF | 64.2 |
| trifluoromethoxy | OCCCC(=S)OCOC(F)(F)F | [O]C(=S)CCCO + [CH2]OC(F)(F)F | 64.4 |
| methyl | CCOC(=S)CCCO | [CH2]C + [O]C(=S)CCCO | 65.6 |
| phenoxy | OCCCC(=S)OCOc1ccccc1 | [O]C(=S)CCCO + [CH2]Oc1ccccc1 | 65.8 |
| allyl | C=CCCOC(=S)CCCO | [CH2]CC=C + [O]C(=S)CCCO | 65.8 |
| tert-butyl | CC(C)(C)COC(=S)CCCO | [CH2]C(C)(C)C + [O]C(=S)CCCO | 66.4 |